# Calculated conformers (isolated molecules, atoms numbered as in the SMILES, hydrogens last, machine-learned potential, ±0.1 kcal/mol)

## CS/C=C\[C@H](O)c1ccco1

{"conformer": "1", "shape": "C1-S2-C3-C4 151°; C3-C4-C5-O6 -155°; C4-C5-O6-H18 -172°; C4-C5-C7-C8 -4°", "energy_above_the_lowest_kcal_per_mol": 0.00}
{"conformer": "2", "shape": "C1-S2-C3-C4 -176°; C3-C4-C5-O6 -104°; C4-C5-O6-H18 49°; C4-C5-C7-C8 116°", "energy_above_the_lowest_kcal_per_mol": 1.57}

## CCOCCO[C@](C(=O)c1cc[nH]n1)(c1cccnc1)S(N)(=O)=O

{"conformer": "1", "shape": "C1-C2-O3-C4 -81°; C2-O3-C4-C5 170°; O3-C4-C5-O6 -72°; C4-C5-O6-C7 165°; C5-O6-C7-C8 53°; hydrogen bond N22-H···N14 1.99 Å", "energy_above_the_lowest_kcal_per_mol": 0.00}
{"conformer": "2", "shape": "C1-C2-O3-C4 175°; C2-O3-C4-C5 58°; O3-C4-C5-O6 32°; C4-C5-O6-C7 104°; C5-O6-C7-C8 168°; hydrogen bond N22-H···O3 1.93 Å", "energy_above_the_lowest_kcal_per_mol": 0.66}
{"conformer": "3", "shape": "C1-C2-O3-C4 110°; C2-O3-C4-C5 -76°; O3-C4-C5-O6 76°; C4-C5-O6-C7 156°; C5-O6-C7-C8 -52°", "energy_above_the_lowest_kcal_per_mol": 0.67}
{"conformer": "4", "shape": "C1-C2-O3-C4 82°; C2-O3-C4-C5 85°; O3-C4-C5-O6 -175°; C4-C5-O6-C7 144°; C5-O6-C7-C8 -50°", "energy_above_the_lowest_kcal_per_mol": 1.17}
{"conformer": "5", "shape": "C1-C2-O3-C4 -179°; C2-O3-C4-C5 176°; O3-C4-C5-O6 175°; C4-C5-O6-C7 70°; C5-O6-C7-C8 -72°", "energy_above_the_lowest_kcal_per_mol": 2.75}

## C=C(CO/C=C/OC(F)(F)F)C(=O)O

{"conformer": "1", "shape": "C1-C2-C3-O4 -5°; C2-C3-O4-C5 -80°; C3-O4-C5-C6 5°; C5-C6-O7-C8 -117°; C6-O7-C8-F9 -58°", "energy_above_the_lowest_kcal_per_mol": 0.00}
{"conformer": "2", "shape": "C1-C2-C3-O4 0°; C2-C3-O4-C5 180°; C3-O4-C5-C6 0°; C5-C6-O7-C8 -180°; C6-O7-C8-F9 -180°", "energy_above_the_lowest_kcal_per_mol": 0.13}
{"conformer": "3", "shape": "C1-C2-C3-O4 4°; C2-C3-O4-C5 79°; C3-O4-C5-C6 -166°; C5-C6-O7-C8 -121°; C6-O7-C8-F9 -58°", "energy_above_the_lowest_kcal_per_mol": 0.78}
{"conformer": "4", "shape": "C1-C2-C3-O4 0°; C2-C3-O4-C5 180°; C3-O4-C5-C6 0°; C5-C6-O7-C8 180°; C6-O7-C8-F9 -180°", "energy_above_the_lowest_kcal_per_mol": 1.00}
{"conformer": "5", "shape": "C1-C2-C3-O4 -106°; C2-C3-O4-C5 -176°; C3-O4-C5-C6 -1°; C5-C6-O7-C8 -180°; C6-O7-C8-F9 -179°", "energy_above_the_lowest_kcal_per_mol": 1.62}